Bond lengths and angles (computed, isolated molecules, atoms numbered as in the SMILES, hydrogens last)

OCCC1(/N=C/c2cnn[nH]2)CCC1:

| bond | length (Å) |
| --- | --- |
| O1-C2 | 1.423 |
| C2-C3 | 1.514 |
| C3-C4 | 1.526 |
| C4-N5 | 1.450 |
| N5=C6 | 1.272 |
| C6-C7 | 1.452 |
| C7:C8 | 1.376 |
| C8:N9 | 1.360 |
| N9:N10 | 1.305 |
| N10:N11 | 1.335 |
| C4-C12 | 1.547 |
| C12-C13 | 1.544 |
| C13-C14 | 1.545 |
| C14-C4 | 1.552 |
| N11:C7 | 1.350 |

| angle | value (degrees) |
| --- | --- |
| O1-C2-C3 | 106.8 |
| C2-C3-C4 | 113.9 |
| C3-C4-N5 | 108.6 |
| C3-C4-C12 | 112.5 |
| C3-C4-C14 | 111.3 |
| N5-C4-C12 | 114.5 |
| N5-C4-C14 | 120.5 |
| C12-C4-C14 | 88.3 |
| C4-N5-C6 | 118.4 |
| N5-C6-C7 | 119.9 |
| C6-C7-C8 | 133.8 |
| C6-C7-N11 | 122.8 |
| C8-C7-N11 | 103.4 |
| C7-C8-N9 | 108.8 |

OCCC1(/N=C\c2cnn[nH]2)CCC1:

| bond | length (Å) |
| --- | --- |
| O1-C2 | 1.430 |
| C2-C3 | 1.513 |
| C3-C4 | 1.536 |
| C4-N5 | 1.453 |
| N5=C6 | 1.275 |
| C6-C7 | 1.464 |
| C7:C8 | 1.382 |
| C8:N9 | 1.352 |
| N9:N10 | 1.308 |
| N10:N11 | 1.334 |
| C4-C12 | 1.572 |
| C12-C13 | 1.542 |
| C13-C14 | 1.541 |
| C14-C4 | 1.551 |
| N11:C7 | 1.357 |

| angle | value (degrees) |
| --- | --- |
| O1-C2-C3 | 106.8 |
| C2-C3-C4 | 116.3 |
| C3-C4-N5 | 107.6 |
| C3-C4-C12 | 119.7 |
| C3-C4-C14 | 112.4 |
| N5-C4-C12 | 116.5 |
| N5-C4-C14 | 111.3 |
| C12-C4-C14 | 88.0 |
| C4-N5-C6 | 121.6 |
| N5-C6-C7 | 132.8 |
| C6-C7-C8 | 126.2 |
| C6-C7-N11 | 130.9 |
| C8-C7-N11 | 102.9 |
| C7-C8-N9 | 109.5 |